Conformers (computed, gas phase, atoms numbered as in the SMILES, hydrogens last, machine-learned potential, ±0.004 eV)

C#CCC(=O)C(=O)CCN

{"conformer": "1", "shape": "C2-C3-C4-O5 1°; C3-C4-C6-O7 -29°; C4-C6-C8-C9 -51°; C6-C8-C9-N10 -42°; C8-C9-N10-H18 174°", "delta_e_ev": 0.000}
{"conformer": "2", "shape": "C2-C3-C4-O5 -2°; C3-C4-C6-O7 -4°; C4-C6-C8-C9 -179°; C6-C8-C9-N10 66°; C8-C9-N10-H18 -77°", "delta_e_ev": 0.012}
{"conformer": "3", "shape": "C2-C3-C4-O5 115°; C3-C4-C6-O7 -24°; C4-C6-C8-C9 179°; C6-C8-C9-N10 67°; C8-C9-N10-H18 -74°", "delta_e_ev": 0.019}
{"conformer": "4", "shape": "C2-C3-C4-O5 -111°; C3-C4-C6-O7 19°; C4-C6-C8-C9 -178°; C6-C8-C9-N10 66°; C8-C9-N10-H18 -76°", "delta_e_ev": 0.021}

19
C#CCC(=O)C(=O)CCN conformer 1, 0.000 eV
C -1.982 -1.154 -3.420
C -1.473 -0.377 -2.654
C -0.855 0.558 -1.728
C 0.288 -0.040 -0.937
O 0.693 -1.172 -1.045
C 0.979 0.928 0.026
O 0.994 2.110 -0.236
C 1.641 0.328 1.240
C 0.674 -0.599 1.968
N -0.644 0.040 1.994
H -2.429 -1.840 -4.095
H -0.472 1.440 -2.244
H -1.581 0.931 -1.002
H 1.953 1.160 1.871
H 2.530 -0.222 0.929
H 0.580 -1.530 1.414
H 1.074 -0.837 2.958
H -1.340 -0.585 2.376
H -0.630 0.863 2.584

19
C#CCC(=O)C(=O)CCN conformer 2, 0.012 eV
C 1.824 1.513 4.084
C 1.024 1.211 3.237
C 0.068 0.838 2.207
C 0.720 0.225 0.984
O 1.907 0.085 0.832
C -0.256 -0.237 -0.111
O -1.448 -0.154 0.092
C 0.357 -0.781 -1.368
C -0.681 -1.177 -2.401
N -1.396 0.004 -2.877
H 2.531 1.779 4.829
H -0.670 0.129 2.587
H -0.512 1.702 1.875
H 0.991 -1.625 -1.085
H 1.031 -0.022 -1.769
H -0.165 -1.626 -3.249
H -1.339 -1.941 -1.975
H -2.068 0.294 -2.179
H -1.917 -0.217 -3.714

19
C#CCC(=O)C(=O)CCN conformer 3, 0.019 eV
C 2.960 -1.711 0.197
C 2.764 -0.588 -0.192
C 2.472 0.779 -0.614
C 1.216 1.269 0.083
O 1.204 2.179 0.875
C -0.094 0.568 -0.308
O -0.156 0.022 -1.388
C -1.230 0.664 0.666
C -2.478 -0.048 0.181
N -2.245 -1.489 0.122
H 3.144 -2.703 0.527
H 2.306 0.800 -1.691
H 3.285 1.452 -0.354
H -1.411 1.725 0.854
H -0.890 0.240 1.614
H -2.785 0.384 -0.777
H -3.279 0.137 0.896
H -1.662 -1.702 -0.677
H -3.119 -1.977 -0.014

19
C#CCC(=O)C(=O)CCN conformer 4, 0.021 eV
C 3.490 0.152 -1.256
C 2.766 0.957 -0.728
C 1.837 1.907 -0.123
C 0.413 1.518 -0.479
O -0.289 2.165 -1.216
C -0.122 0.234 0.173
O 0.436 -0.194 1.159
C -1.337 -0.383 -0.455
C -1.815 -1.618 0.283
N -2.303 -1.255 1.611
H 4.144 -0.549 -1.711
H 2.012 2.914 -0.496
H 1.951 1.888 0.961
H -1.085 -0.607 -1.496
H -2.119 0.377 -0.489
H -1.010 -2.360 0.302
H -2.644 -2.051 -0.276
H -1.514 -1.068 2.217
H -2.810 -2.027 2.019

NN(B(O)O)c1nnno1

{"conformer": "1", "shape": "H11-N1-N2-B3 -57°; N1-N2-B3-O4 -180°; N2-B3-O4-H13 0°; N2-B3-O5-H14 -180°; N1-N2-C6-N7 -180°; hydrogen bond O4-H···N7 1.91 Å", "delta_e_ev": 0.000}
{"conformer": "2", "shape": "H11-N1-N2-B3 124°; N1-N2-B3-O4 -180°; N2-B3-O4-H13 -180°; N2-B3-O5-H14 0°; N1-N2-C6-N7 0°", "delta_e_ev": 0.065}
{"conformer": "3", "shape": "H11-N1-N2-B3 31°; N1-N2-B3-O4 -9°; N2-B3-O4-H13 180°; N2-B3-O5-H14 -1°; N1-N2-C6-N7 9°", "delta_e_ev": 0.237}
{"conformer": "4", "shape": "H11-N1-N2-B3 -58°; N1-N2-B3-O4 0°; N2-B3-O4-H13 180°; N2-B3-O5-H14 180°; N1-N2-C6-N7 -1°", "delta_e_ev": 0.500}

14
NN(B(O)O)c1nnno1 conformer 1, 0.000 eV
N 1.367 -1.270 -0.205
N 0.399 -0.243 -0.058
B 0.753 1.175 -0.085
O -0.153 2.160 0.054
O 2.079 1.420 -0.261
C -0.873 -0.668 0.107
N -1.918 0.120 0.254
N -2.964 -0.743 0.386
N -2.618 -1.936 0.328
O -1.179 -1.945 0.135
H 1.846 -1.109 -1.081
H 2.053 -1.145 0.528
H -1.056 1.822 0.168
H 2.264 2.361 -0.268

14
NN(B(O)O)c1nnno1 conformer 2, 0.065 eV
N 0.834 -1.463 0.405
N 0.167 -0.223 0.216
B 0.090 0.642 1.388
O -0.537 1.834 1.275
O 0.652 0.210 2.539
C -0.309 0.005 -1.033
N -0.194 -0.831 -2.037
N -0.813 -0.175 -3.065
N -1.260 0.939 -2.740
O -0.939 1.120 -1.336
H 0.194 -2.204 0.143
H 1.600 -1.509 -0.257
H -0.526 2.319 2.102
H 1.040 -0.662 2.399

14
NN(B(O)O)c1nnno1 conformer 3, 0.237 eV
N -1.105 -0.743 1.313
N -0.218 -0.289 0.277
B 0.612 -1.253 -0.424
O 0.601 -2.499 0.115
O 1.362 -0.961 -1.510
C -0.332 1.015 -0.010
N -1.043 1.886 0.673
N -0.817 3.061 0.017
N -0.066 2.970 -0.959
O 0.316 1.537 -1.037
H -0.646 -1.551 1.718
H -1.121 -0.010 2.016
H 1.157 -3.108 -0.373
H 1.299 -0.054 -1.815

14
NN(B(O)O)c1nnno1 conformer 4, 0.500 eV
N -0.928 -1.373 -0.808
N -0.216 -0.310 -0.189
B 0.936 0.270 -0.843
O 1.240 -0.301 -2.048
O 1.601 1.292 -0.249
C -0.732 0.043 1.023
N -1.778 -0.474 1.614
N -1.853 0.228 2.787
N -0.957 1.084 2.910
O -0.148 1.004 1.718
H -1.245 -1.045 -1.711
H -0.272 -2.122 -0.979
H 1.999 0.074 -2.491
H 2.353 1.629 -0.734